## Computed bonds broken and formed (gas phase, 298.15 K, bond dissociation enthalpies in kcal/mol, ±0.5 kcal/mol)

OCCc1ccncn1 + CCl → C + OCCc1ccnc(Cl)n1
Broken: H-C in OCCc1ccncn1 109.0, C-Cl in CCl 83.6
Formed: H-C in C 104.7, C-Cl in OCCc1ccnc(Cl)n1 93.6
ΔH = 192.6 - 198.3 = -5.7 kcal/mol